# Calculated reaction energies (isolated molecules, 298.15 K, ±0.03 eV)

reaction: type | ΔH (eV) | ΔG (eV)
O=C(O)CC=CCO + ClCl ⇌ O=C(O)C(Cl)C=CCO + Cl: chlorination of a saturated carbon | -1.075 | -1.053
O=C(O)CC=CCO + C ⇌ C=CCO + CCC(=O)O: exchange of groups with methane | 0.172 | 0.081
O=C(O)CC=CCO + ClCl ⇌ O=C(O)CC=CC(O)Cl + Cl: chlorination of a saturated carbon | -1.438 | -1.399
O=C(O)CC=CCO + CO ⇌ COC(=O)CC=CCO + O: esterification with methanol | -0.228 | -0.113
O=C(O)CC=CCO + O ⇌ O=C(O)CC(O)CCO: addition of water to the C=C bond | -0.622 | -0.080
O=C(O)CC=CCO + Cl ⇌ O=C(O)CC(Cl)CCO: addition of hydrogen chloride to the C=C bond | -0.730 | -0.206
O=C(O)CC=CCO + C=CC=C ⇌ O=C(O)CC1CC=CCC1CO: Diels-Alder reaction with 1,3-butadiene | -1.739 | -1.028
O=C(O)CC=CCO + CN ⇌ CNC(=O)CC=CCO + O: condensation of the acid with methylamine | -0.274 | -0.253
O=C(O)CC=CCc1ccccc1 + [H][H] ⇌ O=C(O)CCCCc1ccccc1: hydrogenation of the C=C bond | -1.260 | -0.883
O=C(O)CC=CCc1ccccc1 + CN ⇌ CNC(=O)CC=CCc1ccccc1 + O: condensation of the acid with methylamine | -0.321 | -0.261
O=C(O)CC=CCc1ccccc1 + O[N+](=O)[O-] ⇌ O=C(O)CC=CCc1ccccc1[N+](=O)[O-] + O: nitration of the aromatic ring with nitric acid | -1.222 | -1.150
O=C(O)CC=CCc1ccccc1 + BrBr ⇌ O=C(O)CC(Br)C(Br)Cc1ccccc1: addition of bromine to the C=C bond | -1.314 | -0.774
O=C(O)CC=CCc1ccccc1 + C ⇌ C=CCC(=O)O + CCc1ccccc1: exchange of groups with methane | 0.234 | 0.108
O=C(O)CC=CCc1ccccc1 + Br ⇌ O=C(O)CCC(Br)Cc1ccccc1: addition of hydrogen bromide to the C=C bond | -0.833 | -0.339
O=C(O)CC=CCc1ccccc1 + C ⇌ C=CCc1ccccc1 + CCC(=O)O: exchange of groups with methane | 0.177 | 0.062
O=C(O)CC=CCc1ccccc1 + Br ⇌ O=C(O)CC(Br)CCc1ccccc1: addition of hydrogen bromide to the C=C bond | -0.787 | -0.283